Bond lengths and angles (calculated, isolated molecules, atoms numbered as in the SMILES, hydrogens last)

CCC(=O)[C@]1(C(F)F)C[C@@](Br)(CCO)C[C@@](C#N)(CCO)OS1

bond: length (Å)
C1-C2: 1.531
C2-C3: 1.505
C3=O4: 1.213
C3-C5: 1.558
C5-C6: 1.538
C6-F7: 1.355
C6-F8: 1.352
C5-C9: 1.530
C9-C10: 1.537
C10-Br11: 1.971
C10-C12: 1.537
C12-C13: 1.527
C13-O14: 1.416
C10-C15: 1.530
C15-C16: 1.532
C16-C17: 1.479
C17#N18: 1.156
C16-C19: 1.536
C19-C20: 1.524
C20-O21: 1.413
C16-O22: 1.445
O22-S23: 1.658
S23-C5: 1.815

angle: value (degrees)
C1-C2-C3: 112.9
C2-C3-O4: 122.1
C2-C3-C5: 121.3
O4-C3-C5: 116.5
C3-C5-C6: 105.2
C3-C5-C9: 110.3
C3-C5-S23: 112.3
C6-C5-C9: 105.3
C6-C5-S23: 110.2
C9-C5-S23: 113.0
C5-C6-F7: 110.6
C5-C6-F8: 110.5
F7-C6-F8: 107.1
C5-C9-C10: 121.4

C=C[C@H](Br)CCN(C)C

bond: length (Å)
C1=C2: 1.332
C2-C3: 1.487
C3-Br4: 1.970
C3-C5: 1.520
C5-C6: 1.524
C6-N7: 1.456
N7-C8: 1.451
N7-C9: 1.452

angle: value (degrees)
C1-C2-C3: 123.2
C2-C3-Br4: 108.3
C2-C3-C5: 113.4
Br4-C3-C5: 108.4
C3-C5-C6: 111.3
C5-C6-N7: 113.0
C6-N7-C8: 109.9
C6-N7-C9: 111.6
C8-N7-C9: 109.9

CO[C@H](C(=O)O)C(C)(C)[C@@H]1CNCN1/C=N/O

bond: length (Å)
C1-O2: 1.417
O2-C3: 1.407
C3-C4: 1.526
C4=O5: 1.201
C4-O6: 1.348
C3-C7: 1.540
C7-C8: 1.532
C7-C9: 1.528
C7-C10: 1.552
C10-C11: 1.543
C11-N12: 1.461
N12-C13: 1.442
C13-N14: 1.477
N14-C15: 1.370
C15=N16: 1.281
N16-O17: 1.419
N14-C10: 1.468

angle: value (degrees)
C1-O2-C3: 112.7
O2-C3-C4: 109.8
O2-C3-C7: 109.5
C4-C3-C7: 111.0
C3-C4-O5: 125.4
C3-C4-O6: 111.6
O5-C4-O6: 123.0
C3-C7-C8: 108.9
C3-C7-C9: 111.1
C3-C7-C10: 111.2
C8-C7-C9: 108.6
C8-C7-C10: 107.8
C9-C7-C10: 109.1
C7-C10-C11: 117.4